**Conformers (calculated, isolated molecules, atoms numbered as in the SMILES, hydrogens last, machine-learned potential, ±0.1 kcal/mol)**

CC[C@H](Br)CC=O:

conformer	shape	ΔE (kcal/mol)
1	C1-C2-C3-Br4 -67°; C2-C3-C5-C6 -73°; C3-C5-C6-O7 -5°	0.00
2	C1-C2-C3-Br4 69°; C2-C3-C5-C6 -66°; C3-C5-C6-O7 -7°	0.66
3	C1-C2-C3-Br4 -64°; C2-C3-C5-C6 -166°; C3-C5-C6-O7 16°	0.73
4	C1-C2-C3-Br4 -65°; C2-C3-C5-C6 56°; C3-C5-C6-O7 -122°	1.33
5	C1-C2-C3-Br4 -170°; C2-C3-C5-C6 -166°; C3-C5-C6-O7 19°	1.33

CC[C@H](C)CC=O:

conformer	shape	ΔE (kcal/mol)
1	C1-C2-C3-C4 -61°; C2-C3-C5-C6 -165°; C3-C5-C6-O7 6°	0.00
2	C1-C2-C3-C4 -64°; C2-C3-C5-C6 -71°; C3-C5-C6-O7 -7°	0.01
3	C1-C2-C3-C4 -173°; C2-C3-C5-C6 -173°; C3-C5-C6-O7 -124°	0.35
4	C1-C2-C3-C4 -63°; C2-C3-C5-C6 -65°; C3-C5-C6-O7 125°	0.42
5	C1-C2-C3-C4 64°; C2-C3-C5-C6 -162°; C3-C5-C6-O7 5°	0.57

CC[C@H](CC=O)C(F)F:

conformer	shape	ΔE (kcal/mol)
1	C1-C2-C3-C4 -172°; C2-C3-C4-C5 75°; C3-C4-C5-O6 5°; C2-C3-C7-F8 -178°	0.00
2	C1-C2-C3-C4 -58°; C2-C3-C4-C5 -62°; C3-C4-C5-O6 -7°; C2-C3-C7-F8 -65°	0.50
3	C1-C2-C3-C4 58°; C2-C3-C4-C5 70°; C3-C4-C5-O6 7°; C2-C3-C7-F8 -167°	1.13
4	C1-C2-C3-C4 60°; C2-C3-C4-C5 164°; C3-C4-C5-O6 1°; C2-C3-C7-F8 -46°	1.22
5	C1-C2-C3-C4 -172°; C2-C3-C4-C5 166°; C3-C4-C5-O6 -1°; C2-C3-C7-F8 52°	1.32

CC[C@H](CC=O)Cc1ccc(Cl)cc1:

conformer	shape	ΔE (kcal/mol)
1	C1-C2-C3-C4 -68°; C2-C3-C4-C5 165°; C3-C4-C5-O6 -6°; C2-C3-C7-C8 -71°; C3-C7-C8-C9 -72°	0.00
2	C1-C2-C3-C4 -57°; C2-C3-C4-C5 -63°; C3-C4-C5-O6 -4°; C2-C3-C7-C8 -180°; C3-C7-C8-C9 71°	0.41
3	C1-C2-C3-C4 -172°; C2-C3-C4-C5 -66°; C3-C4-C5-O6 -3°; C2-C3-C7-C8 176°; C3-C7-C8-C9 -107°	0.53
4	C1-C2-C3-C4 -170°; C2-C3-C4-C5 169°; C3-C4-C5-O6 116°; C2-C3-C7-C8 62°; C3-C7-C8-C9 -91°	0.55
5	C1-C2-C3-C4 -68°; C2-C3-C4-C5 170°; C3-C4-C5-O6 -5°; C2-C3-C7-C8 72°; C3-C7-C8-C9 97°	0.59

CC[C@H](CC=O)N(C)C:

conformer	shape	ΔE (kcal/mol)
1	C1-C2-C3-C4 -177°; C2-C3-C4-C5 169°; C3-C4-C5-O6 129°; C2-C3-N7-C8 74°	0.00
2	C1-C2-C3-C4 66°; C2-C3-C4-C5 142°; C3-C4-C5-O6 -10°; C2-C3-N7-C8 -178°	0.16
3	C1-C2-C3-C4 -64°; C2-C3-C4-C5 87°; C3-C4-C5-O6 -134°; C2-C3-N7-C8 -68°	0.56
4	C1-C2-C3-C4 70°; C2-C3-C4-C5 -77°; C3-C4-C5-O6 138°; C2-C3-N7-C8 -55°	0.82
5	C1-C2-C3-C4 -55°; C2-C3-C4-C5 95°; C3-C4-C5-O6 10°; C2-C3-N7-C8 -163°	1.22

CC[C@H](CC=O)[S@@](C)=O:

conformer	shape	ΔE (kcal/mol)
1	C1-C2-C3-C4 -69°; C2-C3-C4-C5 93°; C3-C4-C5-O6 7°; C2-C3-S7-C8 62°	0.00
2	C1-C2-C3-C4 -168°; C2-C3-C4-C5 170°; C3-C4-C5-O6 -3°; C2-C3-S7-C8 -103°	0.46
3	C1-C2-C3-C4 -177°; C2-C3-C4-C5 78°; C3-C4-C5-O6 -114°; C2-C3-S7-C8 63°	0.79
4	C1-C2-C3-C4 -71°; C2-C3-C4-C5 135°; C3-C4-C5-O6 3°; C2-C3-S7-C8 -167°	0.90
5	C1-C2-C3-C4 46°; C2-C3-C4-C5 168°; C3-C4-C5-O6 -2°; C2-C3-S7-C8 -107°	1.30